Reaction energies, calculated (isolated molecules, 298.15 K, from a machine-learned potential, ±3 kJ/mol)

| reaction | type | heat of reaction (kJ/mol) | ΔG (kJ/mol) |
| --- | --- | --- | --- |
| ClCNCC=COc1ccccc1 ⇌ ClCN=CC=COc1ccccc1 + [H][H] | reverse of the hydrogenation of the C=N bond | 89 | 52 |
| ClC(Cl)N=CC=COc1ccccc1 + Cl ⇌ ClCN=CC=COc1ccccc1 + ClCl | reverse of the chlorination of a saturated carbon | 119 | 114 |
| CCN + CN(C)CN(C)C=O ⇌ CN(C)CN(C)C(=O)CN + C | reverse of the exchange of groups with methane | -26 | -17 |
| CC(=O)N(C)CN(C)C + CN ⇌ CN(C)CN(C)C(=O)CN + C | reverse of the exchange of groups with methane | -20 | -12 |
| COCC(=O)CC(O)(F)Br ⇌ COCC(=O)C=C(O)F + Br | reverse of the addition of hydrogen bromide to the C=C bond | 19 | -25 |
| COCC(=O)CC(O)F ⇌ COCC(=O)C=C(O)F + [H][H] | reverse of the hydrogenation of the C=C bond | 71 | 37 |
| CC(C)(Cl)c1ccc(N)cc1 + Cl ⇌ CC(C)c1ccc(N)cc1 + ClCl | reverse of the chlorination of a saturated carbon | 133 | 128 |
| CC(C)c1ccc(N)c(Cl)c1 + Cl ⇌ CC(C)c1ccc(N)cc1 + ClCl | reverse of the chlorination of the aromatic ring | 129 | 126 |